Reaction thermochemistry, calculated (isolated molecules, 298.15 K, ±2 kJ/mol)

reaction                                                                             type                                                   reaction enthalpy (kJ/mol)  Gibbs energy of reaction (kJ/mol)
O=CCPO + hydrogen peroxide, OO -> O=C(O)CPO + water, O                               oxidation of the C(=O)-H group with hydrogen peroxide  -376                        -368
O=CCPO + hydrogen cyanide, C#N -> N#CC(O)CPO                                         addition of hydrogen cyanide to the carbonyl group     -51                         -4
O=[N+]([O-])PCCCl + methane, C -> chloroethane, CCCl + CP[N+](=O)[O-]                exchange of groups with methane                        5                           -5
O=[N+]([O-])PCCCl + chlorine, ClCl -> O=[N+]([O-])PC(Cl)CCl + hydrogen chloride, Cl  chlorination of a saturated carbon                     -105                        -102